**Calculated geometry (gas phase, Å, at the energy minimum)**

31
C10H19NO
H 0.44 2.59 -3.21
H -2.22 -2.50 0.05
H -0.64 1.48 1.33
C -0.27 -1.59 0.24
H -0.22 0.97 -3.01
C 0.52 1.67 -2.63
H -0.21 -0.75 -1.74
C 0.52 0.70 -0.29
H 0.77 -1.93 0.23
C 1.29 3.08 -0.73
N 0.49 -0.19 2.04
H -1.90 -3.77 2.04
H 1.11 3.43 0.28
H -0.93 -3.53 -0.57
H 1.55 0.34 -0.43
O -0.50 -2.30 2.44
C 0.34 1.96 -1.14
H 1.10 1.72 1.52
C -0.98 -3.38 1.62
C 0.35 1.01 1.20
H -1.53 -0.67 1.71
H 1.19 3.93 -1.41
H -1.46 -0.07 -0.70
H 0.38 0.07 3.01
H 2.33 2.73 -0.79
C -0.52 -1.13 1.65
H 1.51 1.25 -2.81
H -0.69 2.31 -0.99
H -0.22 -4.16 1.63
C -0.42 -0.44 -0.72
C -1.18 -2.81 0.20

Structure: CC(C)[C@H]1CN[C@@H]2OCC[C@H]2C1

25
C6H14BNO3
B 1.81 -1.39 -0.32
H 0.36 -2.54 0.75
H -2.62 3.41 -0.56
C 0.29 -0.59 1.61
H 1.12 1.18 0.70
H 1.15 -0.72 2.27
H -1.73 0.36 -1.63
C -0.78 -1.27 -0.54
O 2.02 -1.66 -1.65
H -0.20 2.74 -0.63
C 0.19 0.88 1.20
H -0.74 -1.92 -1.42
H 3.71 -1.05 -0.12
N -1.03 2.53 -0.08
H -1.71 -1.55 -0.03
C -0.98 1.10 0.25
H -1.91 0.88 0.78
H 0.07 1.52 2.07
O 2.91 -1.04 0.41
H 0.03 0.47 -1.53
C 0.41 -1.51 0.39
H 1.22 -1.88 -2.12
O -2.10 2.74 -1.01
H -0.60 -0.86 2.18
C -0.88 0.19 -0.97

Structure: ON[C@@H]1CC[C@H](B(O)O)CC1